Electron affinities of radicals, calculated (gas phase, 298.15 K, machine-learned potential, ±2 kJ/mol)

| radical | anion | electron affinity (kJ/mol) |
| --- | --- | --- |
| [CH2]C(=O)NCCCCCF | [CH2-]C(=O)NCCCCCF | 178.3 |
| C#CC1CCC(OC([CH2])=O)CC1CC | C#CC1CCC(OC([CH2-])=O)CC1CC | 181.3 |
| CC(=O)[N]CCCCCF | CC(=O)[N-]CCCCCF | 276.5 |
| [C]#CC1CCC(OC(C)=O)CC1CC | [C-]#CC1CCC(OC(C)=O)CC1CC | 304.7 |